**Calculated electron affinities of radicals (isolated molecules, 298.15 K, from a machine-learned potential, ±0.5 kcal/mol)**

| radical | anion | electron affinity (kcal/mol) |
| --- | --- | --- |
| NCSS[CH]C(N)=O | NCSS[CH-]C(N)=O | 53.8 |
| [NH]C(=O)CSSCN | [NH-]C(=O)CSSCN | 80.5 |